## Bonds broken and formed (computed, isolated molecules, 298.15 K, bond dissociation enthalpies in kJ/mol, ±2 kJ/mol)

Cc1cnccc1CN + O (water) → NO (hydroxylamine) + Cc1ccncc1C; broken N-C in Cc1cnccc1CN 305.4, O-H in O (water) 496.4; formed N-O in NO (hydroxylamine) 265.9, C-H in Cc1ccncc1C 379.6; ΔH 801.8 - 645.5 = 156.3 kJ/mol

Cc1cnccc1Cc1ccccc1 + N (ammonia) → NCc1ccccc1 (aminomethylbenzene) + Cc1cccnc1 (3-methylpyridine); broken C-C in Cc1cnccc1Cc1ccccc1 380.3, N-H in N (ammonia) 448.6; formed C-N in NCc1ccccc1 (aminomethylbenzene) 305.6, C-H in Cc1cccnc1 (3-methylpyridine) 467.1; ΔH 828.9 - 772.7 = 56.2 kJ/mol